Computed positions (Å) and forces (eV/Å, ±0.009), distorted molecules. Atoms in the order of the SMILES, hydrogens last

CN(C)C(C)(O)O

Energy above the relaxed shape: 3.20 eV

Positions:
C1 -0.76 1.33 -0.79
N2 -0.83 -0.03 -0.41
C3 -1.52 -0.27 0.77
C4 0.79 -0.60 -0.22
C5 1.61 0.22 1.00
O6 1.36 -0.34 -1.41
O7 0.63 -1.97 0.26
H8 -1.87 1.51 -1.22
H9 -0.52 2.03 -0.16
H10 -0.20 1.47 -1.65
H11 -1.26 -1.36 1.20
H12 -1.33 0.46 1.47
H13 -2.61 -0.14 0.46
H14 1.57 1.39 0.63
H15 2.50 -0.28 1.00
H16 1.16 0.06 1.83
H17 0.72 -0.75 -2.09
H18 0.09 -2.32 -0.45

Forces:
C1 -5.64 -2.72 -4.73
N2 5.64 -2.58 -0.79
C3 -2.40 -3.11 0.27
C4 -2.66 1.77 4.01
C5 -1.31 2.85 -8.87
O6 -0.69 -1.82 -1.67
O7 1.05 2.32 -1.50
H8 2.11 0.29 1.18
H9 1.21 3.78 4.38
H10 1.32 -0.07 -1.56
H11 -0.97 2.67 -1.03
H12 0.45 1.40 1.99
H13 0.78 -0.61 0.88
H14 0.63 -3.13 1.21
H15 2.83 -0.51 -0.07
H16 -3.22 -0.72 5.36
H17 1.31 0.97 1.13
H18 -0.45 -0.78 -0.19

C[S@](=O)[C@@H]1C=C[C@@H](C(N)=O)C=C1

Energy above the relaxed shape: 0.54 eV

Positions:
C1 1.76 -1.35 1.96
S2 2.59 -1.27 0.37
O3 3.75 -0.32 0.47
C4 1.30 -0.47 -0.64
C5 1.03 0.86 -0.07
C6 -0.21 1.18 0.33
C7 -1.44 0.35 0.19
C8 -2.60 1.01 -0.65
N9 -2.18 1.82 -1.60
O10 -3.68 0.64 -0.50
C11 -1.12 -0.99 -0.42
C12 0.14 -1.38 -0.80
H13 2.50 -1.84 2.62
H14 1.55 -0.27 2.21
H15 0.85 -1.89 1.87
H16 1.84 -0.34 -1.63
H17 1.84 1.57 0.05
H18 -0.38 2.22 0.76
H19 -1.88 0.22 1.19
H20 -2.83 2.21 -2.24
H21 -1.21 2.08 -1.73
H22 -1.99 -1.68 -0.51
H23 0.24 -2.36 -1.20

Forces:
C1 1.00 1.90 -0.10
S2 1.13 -0.74 -0.34
O3 -0.87 -0.28 0.17
C4 1.15 -0.03 -1.20
C5 -1.09 0.44 0.11
C6 -0.05 1.86 0.33
C7 0.27 0.17 0.10
C8 5.10 -0.69 0.71
N9 1.29 1.64 -1.43
O10 -5.30 -1.33 0.77
C11 0.14 -0.87 -0.03
C12 -2.11 1.65 0.99
H13 -0.53 0.35 -0.10
H14 0.24 -1.17 0.25
H15 -0.65 -0.56 -0.03
H16 -0.42 -0.25 1.02
H17 -0.03 -0.35 -0.04
H18 0.23 -1.21 -0.40
H19 -0.04 -0.15 -0.36
H20 -0.41 0.10 -0.19
H21 -0.38 -0.25 0.28
H22 0.87 0.53 -0.10
H23 0.45 -0.79 -0.41